# Reaction thermochemistry (computed, gas phase, 298.15 K, ±4 kJ/mol)

reaction	type	reaction enthalpy (kJ/mol)
CCc1cccc(NC(=O)C[N+](=O)[O-])c1 + C -> CC + Cc1cccc(NC(=O)C[N+](=O)[O-])c1	exchange of groups with methane	11
CCc1cccc(NC(=O)C[N+](=O)[O-])c1 + O[N+](=O)[O-] -> CCc1cc(NC(=O)C[N+](=O)[O-])cc([N+](=O)[O-])c1 + O	nitration of the aromatic ring with nitric acid	-126